Bond dissociation enthalpy by substituent (computed, gas phase, 298.15 K, ±0.5 kcal/mol):

substituent: molecule, product, bond dissociation enthalpy (kcal/mol)
- 4-pyridyl: O=C1CC(c2ccncc2)C(=O)N1, O=C1C[C](c2ccncc2)C(=O)N1 + [H], 81.9
- mercapto: O=C1CC(S)C(=O)N1, O=C1C[C](S)C(=O)N1 + [H], 82.9
- formyl: O=CC1CC(=O)NC1=O, O=C[C]1CC(=O)NC1=O + [H], 88.4
- dimethylphosphino: CP(C)C1CC(=O)NC1=O, CP(C)[C]1CC(=O)NC1=O + [H], 88.6
- trimethylsilyl: C[Si](C)(C)C1CC(=O)NC1=O, C[Si](C)(C)[C]1CC(=O)NC1=O + [H], 92.1
- cyanomethyl: N#CCC1CC(=O)NC1=O, N#CC[C]1CC(=O)NC1=O + [H], 92.4
- methoxycarbonyl: COC(=O)C1CC(=O)NC1=O, COC(=O)[C]1CC(=O)NC1=O + [H], 92.4
- methylsulfonyl: CS(=O)(=O)C1CC(=O)NC1=O, CS(=O)(=O)[C]1CC(=O)NC1=O + [H], 97.0

- acetyl: CC(=O)CNc1cccc(Cl)c1, CC(=O)[CH]Nc1cccc(Cl)c1 + [H], 76.7
- vinyl: C=CCNc1cccc(Cl)c1, C=C[CH]Nc1cccc(Cl)c1 + [H], 77.6
- phenyl: Clc1cccc(NCc2ccccc2)c1, Clc1cccc(N[CH]c2ccccc2)c1 + [H], 80.6
- nitro: O=[N+]([O-])CNc1cccc(Cl)c1, O=[N+]([O-])[CH]Nc1cccc(Cl)c1 + [H], 83.5
- cyclopropyl: Clc1cccc(NCC2CC2)c1, Clc1cccc(N[CH]C2CC2)c1 + [H], 90.6
- acetamido: CC(=O)NCNc1cccc(Cl)c1, CC(=O)N[CH]Nc1cccc(Cl)c1 + [H], 93.7
- bromo: Clc1cccc(NCBr)c1, Clc1cccc(N[CH]Br)c1 + [H], 96.3
- fluoro: FCNc1cccc(Cl)c1, F[CH]Nc1cccc(Cl)c1 + [H], 98.8

- amino: NCOC(=O)c1cccc(N)c1, NCO[C]=O + Nc1c[c]ccc1, 106.4
- bromo: Nc1cccc(C(=O)OCBr)c1, Nc1c[c]ccc1 + O=[C]OCBr, 107.3
- ethyl: CCCOC(=O)c1cccc(N)c1, CCCO[C]=O + Nc1c[c]ccc1, 107.4
- H: COC(=O)c1cccc(N)c1, CO[C]=O + Nc1c[c]ccc1, 107.8
- ethynyl: C#CCOC(=O)c1cccc(N)c1, C#CCO[C]=O + Nc1c[c]ccc1, 108.4
- chloro: Nc1cccc(C(=O)OCCl)c1, Nc1c[c]ccc1 + O=[C]OCCl, 108.8
- acetyl: CC(=O)COC(=O)c1cccc(N)c1, CC(=O)CO[C]=O + Nc1c[c]ccc1, 109.2
- nitro: Nc1cccc(C(=O)OC[N+](=O)[O-])c1, Nc1c[c]ccc1 + O=[C]OC[N+](=O)[O-], 111.5